# Tautomers, computed (isolated molecules, 298.15 K, ±1.2 to 3 kJ/mol)

tautomer A: tautomer B, ΔH (A to B) (kJ/mol), ΔG (A to B) (kJ/mol)
- NCCC(N)=S: NCC=C(N)S, 65.6, 63.0
- NCCC(N)=S: N=C(S)CCN, 45.1, 43.7
- CSc1ccc2nc(C(C)C)[nH]c2c1: CSc1ccc2[nH]c(C(C)C)nc2c1, 1.2, 1.1
- CSc1ccc2nc(C(C)C)[nH]c2c1: CSc1ccc2c(c1)NC(=C(C)C)N2, 86.0, 79.3
- OC1=NCCO1: O=C1NCCO1, -63.3, -61.6
- CCc1cc(C(C)=O)nc(Cl)n1: C=C(O)c1cc(CC)nc(Cl)n1, 30.5, 33.7
- CCc1cc(C(C)=O)nc(Cl)n1: C=CC1=CC(=C(C)O)NC(Cl)=N1, 116.0, 113.5
- CCc1cc(C(C)=O)nc(Cl)n1: C=CC1=CC(C(=C)O)N=C(Cl)N1, 159.0, 161.7
- CCc1cc(C(C)=O)nc(Cl)n1: C=CC1=CC(C(=C)O)NC(Cl)=N1, 159.4, 161.8
- C=CC(C=O)COC: C=CC(=CO)COC, -1.3, 3.4
- C=CN1CC(NC(C)=O)CC1=O: C=CN1CC(N=C(C)O)CC1=O, 52.7, 53.7
- C=CN1CC(NC(C)=O)CC1=O: C=CN1CC(NC(=C)O)C=C1O, 207.7, 210.4
- C=CN1CC(NC(C)=O)CC1=O: C=CN1CC(N=C(C)O)C=C1O, 165.9, 165.6
- C=CN1CC(NC(C)=O)CC1=O: C=CN1CC(NC(=C)O)CC1=O, 102.7, 106.8